Computed conformers of CC(=O)NC/C=C\C[N+](=O)[O-] (isolated molecules, atoms numbered as in the SMILES, hydrogens last, machine-learned potential, ±0.4 kJ/mol)

conformer,shape,energy above the lowest (kJ/mol)
1,C1-C2-N4-C5 178°; C2-N4-C5-C6 -80°; N4-C5-C6-C7 110°; C6-C7-C8-N9 91°; C7-C8-N9-O10 -78°,0.0
2,C1-C2-N4-C5 176°; C2-N4-C5-C6 -84°; N4-C5-C6-C7 -103°; C6-C7-C8-N9 87°; C7-C8-N9-O10 -74°,0.3
3,C1-C2-N4-C5 -173°; C2-N4-C5-C6 80°; N4-C5-C6-C7 102°; C6-C7-C8-N9 -87°; C7-C8-N9-O10 79°,0.3
4,C1-C2-N4-C5 174°; C2-N4-C5-C6 -108°; N4-C5-C6-C7 73°; C6-C7-C8-N9 -114°; C7-C8-N9-O10 -98°,1.1